# Conformers, computed (gas phase, atoms numbered as in the SMILES, hydrogens last, ±0.4 kJ/mol)

## O=S(=O)(Nc1ccc(CNc2ncon2)c(F)c1)[C@H]1CCCOC1

{"conformer": "1", "shape": "O1-S2-N4-C5 60°; S2-N4-C5-C6 -57°; C7-C8-C9-N10 106°; C8-C9-N10-C11 -59°; C9-N10-C11-N12 153°; S2 on C19 equatorial", "relative_energy_kj_per_mol": 0.0}
{"conformer": "2", "shape": "O1-S2-N4-C5 170°; S2-N4-C5-C6 48°; C7-C8-C9-N10 109°; C8-C9-N10-C11 -69°; C9-N10-C11-N12 165°; S2 on C19 equatorial", "relative_energy_kj_per_mol": 3.4}
{"conformer": "3", "shape": "O1-S2-N4-C5 46°; S2-N4-C5-C6 134°; C7-C8-C9-N10 105°; C8-C9-N10-C11 -67°; C9-N10-C11-N12 -31°; S2 on C19 equatorial", "relative_energy_kj_per_mol": 10.5}
{"conformer": "4", "shape": "O1-S2-N4-C5 170°; S2-N4-C5-C6 38°; C7-C8-C9-N10 105°; C8-C9-N10-C11 -70°; C9-N10-C11-N12 165°; S2 on C19 axial", "relative_energy_kj_per_mol": 12.5}
{"conformer": "5", "shape": "O1-S2-N4-C5 47°; S2-N4-C5-C6 -46°; C7-C8-C9-N10 -81°; C8-C9-N10-C11 179°; C9-N10-C11-N12 167°; S2 on C19 equatorial", "relative_energy_kj_per_mol": 15.2}

## O=S(=O)(Nc1ccc(Cl)nc1)[C@H]1N[C@H]2CCN[C@@]23CC[C@H]3S1

{"conformer": "1", "shape": "O1-S2-N4-C5 172°; S2-N4-C5-C6 65°; O1-S2-C12-N13 -50°; S2 on C12 equatorial; C15 on C14 equatorial; N17 on C18 equatorial; C19 on C18 axial; C20 on C21 axial", "relative_energy_kj_per_mol": 0.0}
{"conformer": "2", "shape": "O1-S2-N4-C5 171°; S2-N4-C5-C6 -116°; O1-S2-C12-N13 -49°; S2 on C12 equatorial; C15 on C14 equatorial; N17 on C18 equatorial; C19 on C18 axial; C20 on C21 axial", "relative_energy_kj_per_mol": 5.7}
{"conformer": "3", "shape": "O1-S2-N4-C5 -49°; S2-N4-C5-C6 -123°; O1-S2-C12-N13 46°; S2 on C12 equatorial; C15 on C14 equatorial; N17 on C18 equatorial; C19 on C18 axial; C20 on C21 axial", "relative_energy_kj_per_mol": 7.2}
{"conformer": "4", "shape": "O1-S2-N4-C5 177°; S2-N4-C5-C6 -53°; O1-S2-C12-N13 55°", "relative_energy_kj_per_mol": 8.3}
{"conformer": "5", "shape": "O1-S2-N4-C5 -178°; S2-N4-C5-C6 -56°; O1-S2-C12-N13 -55°; S2 on C12 equatorial; C15 on C14 equatorial; N17 on C18 equatorial; C19 on C18 axial; C20 on C21 axial", "relative_energy_kj_per_mol": 9.2}

## O=S(=O)(Nc1ccc(Cl)nc1)[C@H]1N[C@H]2CCN[C@@]23CC[C@@H]3S1

{"conformer": "1", "shape": "O1-S2-N4-C5 176°; S2-N4-C5-C6 -42°; O1-S2-C12-N13 49°", "relative_energy_kj_per_mol": 0.0}
{"conformer": "2", "shape": "O1-S2-N4-C5 -48°; S2-N4-C5-C6 -142°; O1-S2-C12-N13 42°", "relative_energy_kj_per_mol": 3.3}
{"conformer": "3", "shape": "O1-S2-N4-C5 -179°; S2-N4-C5-C6 45°; O1-S2-C12-N13 172°", "relative_energy_kj_per_mol": 4.1}
{"conformer": "4", "shape": "O1-S2-N4-C5 53°; S2-N4-C5-C6 119°; O1-S2-C12-N13 70°", "relative_energy_kj_per_mol": 6.1}
{"conformer": "5", "shape": "O1-S2-N4-C5 -7°; S2-N4-C5-C6 129°; O1-S2-C12-N13 40°", "relative_energy_kj_per_mol": 8.7}